## Isomers (computed, isolated molecules, 298.15 K, from a machine-learned potential, ±2 kJ/mol)

### C9H16O4

isomer: relative enthalpy (kJ/mol)
- COC(=O)C[C@@H](O)[C@H](O)C1CCC1: 99
- COC(=O)[C@@H](O)C(=O)CC(C)(C)C: 32
- COC(=O)CCCCCC(=O)OC: 0

### C11H9N

- C#CCc1ccc(CC#N)cc1: 192
- C#Cc1cccc2cc(C)[nH]c12: 122
- c1ccc(-c2ccccn2)cc1: 0
- C#CCc1cccnc1C#CC: 333
- C#Cc1cc2cccc(C)c2[nH]1: 131

### C17H30N2O

- OC[C@@H]1CCN[C@@]2(/C=C\[C@@H]3CCCNC3)CCCC[C@@H]12: 6
- OC[C@@H]1CCN[C@@]2(/C=C/[C@H]3CCCNC3)CCCC[C@H]12: 0
- OC[C@@H]1CCN[C@@]2(/C=C\[C@H]3CCCNC3)CCCC[C@H]12: 11
- OC[C@@H]1CCN[C@@]2(/C=C\[C@H]3CCCNC3)CCCC[C@@H]12: 0